Distorted molecules: calculated positions (Å) and forces (eV/Å, ±0.009); atoms in the order of the SMILES, hydrogens last

C=CCCCB(O)O

Energy above the relaxed shape: 2.08 eV

atom x y z Fx Fy Fz
C1 1.36 -2.17 -0.67 -0.01 -0.18 1.29
C2 1.10 -1.11 0.15 -1.55 -3.03 -2.15
C3 1.50 0.27 -0.10 2.56 -2.26 -0.26
C4 0.50 1.20 -0.48 -2.67 5.57 -3.29
C5 -0.71 1.48 0.41 -0.29 -3.41 2.61
B6 -1.84 0.23 0.40 4.94 6.20 -9.76
O7 -2.20 -0.03 -0.99 0.51 0.22 3.01
O8 -2.28 -0.31 1.38 -3.67 -4.28 7.97
H9 2.14 -2.11 -1.41 0.16 0.29 -0.60
H10 0.97 -3.20 -0.54 0.22 1.21 0.24
H11 0.36 -1.32 0.89 -0.22 0.18 0.59
H12 2.28 0.22 -0.90 -0.24 0.42 0.98
H13 1.85 0.48 0.86 1.48 1.38 1.31
H14 0.11 0.98 -1.49 0.17 -0.19 0.48
H15 0.95 2.29 -0.68 -0.30 -2.21 0.56
H16 -1.29 2.38 0.31 0.39 0.61 -0.44
H17 -0.32 1.40 1.48 -0.37 0.71 -0.74
H18 -2.81 -0.75 -0.89 -0.91 -0.94 -0.63
H19 -2.02 -0.01 2.27 -0.17 -0.29 -1.17

COC(=O)N1C[C@@H]1c1ccc([N+](=O)[O-])cc1

Energy above the relaxed shape: 7.62 eV

atom x y z Fx Fy Fz
C1 -0.74 -4.33 1.02 0.24 -4.48 -3.32
O2 -0.59 -3.09 0.70 -0.95 7.48 -2.77
C3 -1.84 -2.35 0.56 14.82 5.83 -3.44
O4 -2.76 -2.78 0.91 -12.45 -4.65 3.61
N5 -1.58 -0.92 0.10 2.53 -9.78 -5.83
C6 -2.24 -0.02 0.71 -5.55 4.86 4.27
C7 -0.75 0.00 0.72 -0.64 -4.31 7.99
C8 0.11 0.91 0.13 -7.50 -6.98 -9.19
C9 0.05 0.85 -1.28 6.04 5.71 -0.17
C10 1.05 1.75 -1.99 -3.99 -3.21 7.54
C11 1.82 2.52 -1.06 -0.31 0.14 -9.33
N12 2.63 3.43 -1.86 3.52 4.10 3.72
O13 2.55 3.58 -3.07 0.22 -0.37 1.64
O14 3.42 4.22 -1.00 -2.48 -2.58 -4.06
C15 1.84 2.50 0.23 0.92 -0.34 3.11
C16 0.90 1.58 0.73 10.00 7.77 11.57
H17 0.18 -4.80 0.86 2.23 -0.64 0.55
H18 -1.05 -4.45 1.94 -1.74 -0.99 4.41
H19 -1.26 -4.97 0.29 -1.14 0.51 0.14
H20 -2.77 0.70 0.09 -0.11 0.28 0.19
H21 -2.83 -0.42 1.58 0.58 1.28 -0.46
H22 -0.42 -0.61 1.80 -0.19 2.57 -2.69
H23 -0.51 0.27 -1.86 -2.43 -2.35 -1.69
H24 0.87 1.68 -2.96 0.65 0.75 -3.80
H25 2.70 3.06 0.65 -1.47 -0.58 0.43
H26 1.04 1.48 1.91 -0.81 -0.03 -2.43